## Geometry, calculated (isolated molecules, Å, at the energy minimum)

### C(/C=C\c1ccccc1)=C/Oc1ccccc1, C16H14O

31
C(/C=C\c1ccccc1)=C/Oc1ccccc1 C16H14O
C -2.2188 2.1629 3.6020
H -5.4199 1.0974 3.3254
H -1.5339 2.5935 4.3190
H -4.6697 0.6991 1.0111
C -1.7941 1.9305 2.2989
H 1.8873 -2.6211 -0.7234
O 1.5244 -0.0474 -1.4019
C 4.0474 -1.3393 -3.6602
C -3.5210 1.8564 3.9810
C -0.0095 0.1433 0.3780
H 3.0585 0.5521 -3.3360
H -0.1707 0.0396 1.4410
C 3.4020 -3.1122 -2.1728
H 3.4818 -4.1386 -1.8441
C -2.6651 1.3837 1.3509
C 2.4048 -0.9418 -1.9586
C -3.9802 1.1059 1.7394
H -3.0069 1.3553 -0.7915
C -4.4030 1.3304 3.0425
H 4.6406 -0.9784 -4.4882
H -0.7898 2.2003 2.0039
C 4.1718 -2.6599 -3.2357
H -3.8494 2.0362 4.9947
H 1.9634 -0.6503 0.5365
C 1.1858 -0.2350 -0.0912
C 3.1675 -0.4762 -3.0244
H -0.9279 0.5363 -1.5301
C -1.0823 0.6337 -0.4635
C 2.5088 -2.2594 -1.5292
C -2.2593 1.1323 -0.0393
H 4.8574 -3.3291 -3.7341

Rotational constants (GHz): 1.934, 0.143, 0.142

### C(=C/Oc1ccccc1)/C=C/c1ccccc1, C16H14O

31
C(=C/Oc1ccccc1)/C=C/c1ccccc1 C16H14O
C -2.7152 3.3868 -2.8150
H -2.9828 2.0315 -1.1636
H -0.3385 3.0936 -5.2053
H 2.3844 -0.7404 0.9443
C -0.0424 -1.7345 1.7836
C 2.5918 -2.6479 4.2936
H 0.4832 -2.9684 4.0694
H -0.8465 -2.2718 2.2770
H 0.1782 1.0612 -3.8722
C -1.6595 -0.9915 0.0970
O -1.0112 0.3050 -1.7596
H 4.5333 -0.9557 2.0995
C 1.3721 -2.5253 3.6389
C -1.3824 1.4245 -2.4618
C -2.4233 2.2532 -2.0604
C 2.4296 -1.2724 1.8842
C 3.7354 -2.0824 3.7444
C -1.9728 3.6947 -3.9468
C -0.6270 1.7239 -3.5908
H -3.5225 4.0345 -2.5042
H 4.6865 -2.1772 4.2482
C 1.2670 -1.8354 2.4271
H 0.4382 -0.4902 0.1449
H -2.2029 4.5779 -4.5238
H -2.9770 -0.2805 -1.4229
H 2.6471 -3.1856 5.2297
C -1.9746 -0.3196 -1.0175
C -0.9244 2.8606 -4.3277
C 3.6470 -1.3948 2.5357
H -2.4591 -1.5280 0.5898
C -0.3316 -1.0460 0.6641

Rotational constants (GHz): 1.358, 0.149, 0.139

### C(/C=C/c1ccco1)=C\c1ccccc1, C14H12O

27
C(/C=C/c1ccco1)=C\c1ccccc1 C14H12O
H 2.0427 -3.3618 0.1629
C 2.7589 -3.5430 2.1758
C 2.0730 -2.9105 1.1462
O -1.9560 1.6739 -3.2165
C 2.7996 -2.9683 3.4397
C -2.7341 3.4904 -2.1776
C -3.1634 3.5264 -3.5391
H -0.0423 0.6653 1.1642
H 3.2595 -4.4828 1.9899
C -0.6419 0.6190 -0.9087
H -1.3953 2.3557 0.0196
C 1.4147 -1.6942 1.3544
H 0.7504 -1.6255 -0.7020
H -0.5818 0.0514 -1.8299
H 3.3308 -3.4563 4.2443
C 1.4653 -1.1265 2.6345
H -3.7587 4.2803 -4.0219
C -2.6640 2.4064 -4.1164
H -2.9344 4.2111 -1.4046
H 2.1750 -1.3035 4.6438
H 0.9672 -0.1875 2.8297
C 2.1486 -1.7569 3.6628
C -2.0046 2.3458 -2.0298
C 0.7089 -1.0767 0.2336
H -2.7166 2.0033 -5.1106
C 0.0257 0.0842 0.2511
C -1.3275 1.7799 -0.8954

Rotational constants (GHz): 3.108, 0.170, 0.161

### C(=C/c1ccccc1)/C=C/c1ccco1, C14H12O

27
C(=C/c1ccccc1)/C=C/c1ccco1 C14H12O
H -1.8426 -3.0040 3.1216
H 1.5291 0.9679 -3.8823
C -2.2632 -2.0247 2.9904
H -2.4883 1.8751 1.1291
C 0.4674 1.8335 -1.5998
H -3.9125 -1.7392 4.3753
H 0.5388 2.6589 -2.2986
C 2.9164 -0.5206 -3.2067
C -3.2841 -1.3629 3.5885
H 4.2176 -1.9352 -2.2457
C 3.0421 -0.8314 -0.8266
C -0.5593 1.8506 -0.7249
O -1.6815 -1.2529 2.0351
C 1.9505 0.4599 -3.0245
C -3.3433 -0.0826 2.9586
H 3.4771 -1.3183 0.0349
H 3.2456 -0.7716 -4.2052
C 1.4967 0.7950 -1.7437
H -1.2155 2.7141 -0.7429
H 1.7781 0.4317 0.3552
C -1.9301 0.9473 1.0893
C -2.3505 -0.0637 2.0214
H -4.0271 0.7216 3.1650
C 3.4621 -1.1749 -2.1069
C 2.0721 0.1472 -0.6453
H -0.3769 -0.1283 0.1798
C -0.9187 0.8074 0.2090

Rotational constants (GHz): 1.384, 0.257, 0.224

### C(/C=C/c1cccs1)=C\Cc1ccccc1, C15H14S

30
C(/C=C/c1cccs1)=C\Cc1ccccc1 C15H14S
C -0.1681 -2.7035 -1.4123
C 0.8785 1.9840 -0.0589
H -2.8132 -2.1343 -1.2207
C -1.0570 -2.8288 -0.2075
C 1.3800 4.3467 0.6611
H -0.7476 -2.9005 -2.3184
H 0.5024 -3.5371 1.0808
H 2.1633 6.4125 0.8051
C 2.1401 5.4783 0.2662
C 1.0263 0.9411 -0.8967
H 3.5003 5.9298 -1.4027
S 2.5924 3.6687 -1.4821
H 0.6056 -3.4755 -1.3795
H 1.1457 -1.2451 -2.4142
C -2.6939 -2.9772 2.0603
C -0.5420 -3.2601 1.0140
H -0.9387 -3.6762 3.0800
C -2.4031 -2.4728 -0.2779
H 0.2277 1.8771 0.8024
H -3.3268 -3.0366 2.9342
C 0.4984 -1.3628 -1.5503
C 2.8467 5.2528 -0.8797
C -1.3526 -3.3356 2.1413
H -0.2858 -0.4249 0.1587
C 0.3568 -0.3277 -0.7097
H 0.7507 4.3121 1.5379
C 1.5181 3.2758 -0.1888
C -3.2179 -2.5459 0.8464
H -4.2605 -2.2692 0.7740
H 1.6743 1.0350 -1.7630

Rotational constants (GHz): 1.216, 0.159, 0.148

### C(/C=C/c1cccs1)=C\c1ccccc1, C14H12S

27
C(/C=C/c1cccs1)=C\c1ccccc1 C14H12S
H 2.8948 -5.3226 -2.2405
C 0.7207 -2.4068 -0.8614
H 2.5108 -1.2257 -1.0820
C -0.3582 2.1843 0.6981
C -0.1390 -1.3487 -0.3359
H 1.2321 0.2580 -0.2548
H -1.9062 6.3258 2.2625
S -2.8962 2.9329 1.5884
H -0.8543 -3.8598 -0.7806
H -4.0878 4.8762 2.4513
H 0.1016 4.9013 1.3226
H 0.6626 2.5005 0.5111
C -1.9752 5.2841 1.9915
C -1.2334 3.2121 1.2158
H -1.7230 0.5794 0.6239
C 2.0650 -2.2030 -1.2011
C -3.1231 4.5527 2.0994
C 0.1830 -3.6862 -1.0369
C -0.8942 4.5167 1.4857
H -1.1667 -1.6379 -0.1385
C 0.9565 -4.7305 -1.5293
C -0.7038 0.9068 0.4408
H 3.8731 -3.0665 -1.9482
C 2.8379 -3.2439 -1.6924
C 2.2886 -4.5137 -1.8587
H 0.5188 -5.7108 -1.6545
C 0.2157 -0.0749 -0.0765

Rotational constants (GHz): 2.557, 0.152, 0.143